Proton affinities, computed (gas phase, 298.15 K, machine-learned potential, ±2 kJ/mol)

CN=C(CC=O)Cc1ccccc1:

| ion formed | atom | proton affinity (kJ/mol) |
| --- | --- | --- |
| C[NH+]=C(CC=O)Cc1ccccc1 | N | 977 |

CN=C(CC=O)c1ccc(N)cc1:

| ion formed | atom | proton affinity (kJ/mol) |
| --- | --- | --- |
| C[NH+]=C(CC=O)c1ccc(N)cc1 | N | 1008 |
| CN=C(CC=O)c1ccc([NH3+])cc1 | N | 881 |

CN=C(CCC#N)C(=O)OC:

| ion formed | atom | proton affinity (kJ/mol) |
| --- | --- | --- |
| C[NH+]=C(CCC#N)C(=O)OC | N | 929 |
| CN=C(CCC#N)C(=[OH+])OC | O | 868 |
| CN=C(CCC#[NH+])C(=O)OC | N | 818 |